## Heats of reaction, calculated (isolated molecules, 298.15 K, ±0.03 eV)

{"reaction": "CCCNc1cccc(Br)c1 + methane, C → ethane, CC + CCNc1cccc(Br)c1", "delta_h_ev": 0.114, "delta_g_ev": 0.082, "log10_k": -1.4}
{"reaction": "CCCNc1cccc(Br)c1 + chlorine, ClCl → CCCNc1cc(Br)ccc1Cl + hydrogen chloride, Cl", "delta_h_ev": -1.320, "delta_g_ev": -1.297, "log10_k": 21.9}
{"reaction": "CCCNc1cccc(Br)c1 + nitric acid, O[N+](=O)[O-] → CCCNc1ccc([N+](=O)[O-])c(Br)c1 + water, O", "delta_h_ev": -1.098, "delta_g_ev": -1.034, "log10_k": 17.5}
{"reaction": "CCCNc1cccc(Br)c1 + chlorine, ClCl → CCC(Cl)Nc1cccc(Br)c1 + hydrogen chloride, Cl", "delta_h_ev": -1.492, "delta_g_ev": -1.443, "log10_k": 24.4}
{"reaction": "CCCNc1cccc(Br)c1 + hydrogen chloride, Cl → CCCNc1cccc(Cl)c1 + hydrogen bromide, Br", "delta_h_ev": 0.047, "delta_g_ev": 0.046, "log10_k": -0.8}
{"reaction": "CCCNc1cccc(Br)c1 + chlorine, ClCl → CCCNc1cc(Cl)cc(Br)c1 + hydrogen chloride, Cl", "delta_h_ev": -1.266, "delta_g_ev": -1.241, "log10_k": 21.0}
{"reaction": "CCCNc1cccc(Br)c1 + nitric acid, O[N+](=O)[O-] → CCCNc1cc(Br)ccc1[N+](=O)[O-] + water, O", "delta_h_ev": -1.406, "delta_g_ev": -1.324, "log10_k": 22.4}
{"reaction": "CCCNc1cccc(Br)c1 + chlorine, ClCl → ClCCCNc1cccc(Br)c1 + hydrogen chloride, Cl", "delta_h_ev": -1.263, "delta_g_ev": -1.207, "log10_k": 20.4}